## Conformers of C[C@H]1[C@@H](Cl)[C@H](C(C)(C)C)C[C@H]1NC(N)=O, calculated (gas phase, atoms numbered as in the SMILES, hydrogens last, machine-learned potential, ±0.1 kcal/mol)

conformer,shape,energy above the lowest (kcal/mol)
1,C3-C5-C6-C7 -58°; C10-C11-N12-C13 -75°; C11-N12-C13-N14 169°; N12-C13-N14-H35 165°,0.00
2,C3-C5-C6-C7 -178°; C10-C11-N12-C13 -149°; C11-N12-C13-N14 -166°; N12-C13-N14-H35 -165°,0.19
3,C3-C5-C6-C7 -58°; C10-C11-N12-C13 -81°; C11-N12-C13-N14 177°; N12-C13-N14-H35 -28°,0.61
4,C3-C5-C6-C7 -57°; C10-C11-N12-C13 -148°; C11-N12-C13-N14 -169°; N12-C13-N14-H35 167°,0.73
5,C3-C5-C6-C7 -66°; C10-C11-N12-C13 -169°; C11-N12-C13-N14 -169°; N12-C13-N14-H35 -32°,1.82